Computed electron affinities of radicals (gas phase, 298.15 K, machine-learned potential, ±0.5 kcal/mol):

radical,anion,electron affinity (kcal/mol)
CN(C)C(O)COP([O])(=O)O,CN(C)C(O)COP(=O)([O-])O,90.0
CCC(O)COP([O])(=O)O,CCC(O)COP(=O)([O-])O,109.0
COC(O)COP([O])(=O)O,COC(O)COP(=O)([O-])O,109.0
CN(C)C(CO)OP([O])(=O)O,CN(C)C(CO)OP(=O)([O-])O,109.4
COc1ccc(C(CO)OP([O])(=O)O)cc1,COc1ccc(C(CO)OP(=O)([O-])O)cc1,110.8
COC(=O)C(O)COP([O])(=O)O,COC(=O)C(O)COP(=O)([O-])O,111.1